**Electron affinities of radicals, computed (gas phase, 298.15 K, from a machine-learned potential, ±2 kJ/mol)**

radical: anion | electron affinity (kJ/mol)
CC(C)C1C[N]C1: CC(C)C1C[N-]C1 | 55
CC(C)C1C[N]C1CN: CC(C)C1C[N-]C1CN | 85
CC(C)C1CNC1C[NH]: CC(C)C1CNC1C[NH-] | 101
CC(C)C1C[N]COC1: CC(C)C1C[N-]COC1 | 123